# Vibrations, calculated (gas phase, harmonic)

## CN(C)c1ncncn1, C5H8N4

Vibrational wavenumbers, cm⁻¹: 18, 67, 126, 130, 229, 266, 376, 384, 529, 544, 554, 709, 790, 831, 991, 993, 1016, 1047, 1087, 1136, 1176, 1184, 1186, 1246, 1261, 1358, 1424, 1429, 1441, 1456, 1501, 1503, 1510, 1518, 1571, 1608, 1643, 3025, 3028, 3086, 3090, 3177, 3180, 3189, 3190
Zero-point energy: 3.769 eV
Entropy at 298.15 K (vibrations below 60 cm^-1 counted as 60): 386.5 J/(mol K)
Rotational constants (GHz): 3.821, 1.320, 0.993

## CN(C)c1ncns1, C4H7N3S

Vibrational wavenumbers, cm⁻¹: 91, 123, 154, 168, 232, 295, 361, 448, 552, 564, 663, 705, 762, 878, 934, 964, 1090, 1129, 1163, 1173, 1217, 1302, 1318, 1351, 1448, 1460, 1491, 1500, 1503, 1512, 1523, 1601, 3007, 3017, 3091, 3109, 3136, 3173, 3221
Zero-point energy: 3.188 eV
Entropy at 298.15 K (vibrations below 60 cm^-1 counted as 60): 371.1 J/(mol K)
Rotational constants (GHz): 3.576, 1.489, 1.069